# Effects of one substituent, calculated (gas phase)

## Length of the C#C bond

substituent      molecule               length of the C#C bond (Å)
methylsulfonyl   CC(=O)CC#CCS(C)(=O)=O  1.204
cyano            CC(=O)CC#CCC#N         1.204
methoxycarbonyl  COC(=O)CC#CCC(C)=O     1.204
trifluoromethyl  CC(=O)CC#CCC(F)(F)F    1.204
ethynyl          C#CCC#CCC(C)=O         1.205
carbamoyl        CC(=O)CC#CCC(N)=O      1.205
acetoxy          CC(=O)CC#CCOC(C)=O     1.205
chloro           CC(=O)CC#CCCl          1.205
hydroxymethyl    CC(=O)CC#CCCO          1.205
fluoro           CC(=O)CC#CCF           1.206
bromo            CC(=O)CC#CCBr          1.206
formyl           CC(=O)CC#CCC=O         1.206
phenyl           CC(=O)CC#CCc1ccccc1    1.206
benzyl           CC(=O)CC#CCCc1ccccc1   1.206
methoxy          COCC#CCC(C)=O          1.207
cyclopropyl      CC(=O)CC#CCC1CC1       1.207
methylthio       CSCC#CCC(C)=O          1.207
hydroxy          CC(=O)CC#CCO           1.207
isopropyl        CC(=O)CC#CCC(C)C       1.207
amino            CC(=O)CC#CCN           1.207

## Length of the C-C bond

substituent     molecule             length of the C-C bond (Å)
carboxy         O=C(O)C(=O)CCl       1.503
chloro          O=C(Cl)CCl           1.508
cyano           N#CC(=O)CCl          1.508
formyl          O=CC(=O)CCl          1.509
H               O=CCCl               1.511
methoxy         COC(=O)CCl           1.513
cyanomethyl     N#CCC(=O)CCl         1.513
2-oxopropyl     CC(=O)CC(=O)CCl      1.518
aminomethyl     NCC(=O)CCl           1.518
2-thienyl       O=C(CCl)c1cccs1      1.518
4-methylphenyl  Cc1ccc(C(=O)CCl)cc1  1.519
allyl           C=CCC(=O)CCl         1.520
methyl          CC(=O)CCl            1.521
acetamido       CC(=O)NC(=O)CCl      1.522

## Length of the C-O bond

substituent        molecule                      length of the C-O bond (Å)
formyl             O=CCO[SiH2]Oc1ccccc1          1.389
hydroxy            OCO[SiH2]Oc1ccccc1            1.403
H                  CO[SiH2]Oc1ccccc1             1.420
dimethylphosphino  CP(C)CO[SiH2]Oc1ccccc1        1.429
silyl              [SiH3]CO[SiH2]Oc1ccccc1       1.436
trimethylsilyl     C[Si](C)(C)CO[SiH2]Oc1ccccc1  1.443
dimethylamino      CN(C)CO[SiH2]Oc1ccccc1        1.445